Relaxed molecules: computed positions (bohr); atoms in the order of the SMILES, hydrogens last

atom x y z
C1 -0.050 2.296 -4.385
O2 -2.515 1.312 -4.196
O3 -2.024 -0.750 -2.446
C4 -0.668 0.569 -0.554
C5 0.776 -1.268 0.997
C6 1.461 -0.495 3.642
C7 -0.528 -2.465 3.216
O8 0.934 2.238 -1.911
H9 1.107 1.126 -5.629
H10 -0.221 4.226 -5.067
H11 -1.983 1.681 0.591
H12 2.126 -2.384 -0.053
H13 0.856 1.352 4.263
H14 3.277 -1.089 4.346
H15 -2.473 -1.943 3.553
H16 -0.075 -4.407 3.632

Bonds of each atom but hydrogen, with their lengths:
C1: O2 2.661, O8 2.663, H9 2.063, H10 2.054
O2: C1 2.661, O3 2.749
O3: O2 2.749, C4 2.675
C4: O3 2.675, C5 2.805, O8 2.682, H11 2.068
C5: C4 2.805, C6 2.840, C7 2.839, H12 2.042
C6: C5 2.840, C7 2.832, H13 2.040, H14 2.036
C7: C5 2.839, C6 2.832, H15 2.042, H16 2.037
O8: C1 2.663, C4 2.682

C4 [C@@H]: H11, C5, O8 clockwise seen from O3

SMILES: C1OO[C@@H](C2CC2)O1

atom x y z
O1 -0.460 3.329 -3.742
C2 -2.258 1.740 -2.546
C3 -1.036 -0.358 -1.087
C4 -2.403 -1.498 1.123
C5 -0.139 0.185 1.557
C6 2.239 -0.892 2.558
C7 4.188 -1.484 1.101
F8 6.311 -2.479 2.074
H9 0.675 3.931 -2.462
H10 -3.431 0.989 -4.060
H11 -3.482 2.831 -1.282
H12 0.103 -1.634 -2.203
H13 -4.242 -0.754 1.600
H14 -2.151 -3.495 1.453
H15 -0.603 2.048 2.269
H16 2.401 -1.206 4.573
H17 4.289 -1.254 -0.924

Bonds of each atom but hydrogen, with their lengths:
O1: C2 2.681, H9 1.814
C2: O1 2.681, C3 2.833, H10 2.057, H11 2.070
C3: C2 2.833, C4 2.838, C5 2.844, H12 2.042
C4: C3 2.838, C5 2.854, H13 2.040, H14 2.040
C5: C3 2.844, C4 2.854, C6 2.796, H15 2.048
C6: C5 2.796, C7 2.504, H16 2.046
C7: C6 2.504, F8 2.538, H17 2.041
F8: C7 2.538

Double bond: C6=C7

C6=C7 E: C5 and F8 on opposite sides

SMILES: OC[C@@H]1C[C@H]1/C=C/F

atom x y z
N1 -4.639 5.230 -7.564
C2 -3.967 4.139 -5.788
C3 -3.133 2.788 -3.593
C4 -1.451 3.922 -1.908
C5 -0.651 2.605 0.215
C6 -1.508 0.157 0.691
C7 -0.582 -1.295 2.951
C8 1.481 -3.213 2.261
C9 3.791 -1.963 1.123
N10 4.951 -0.245 2.799
Br11 6.125 -4.764 0.001
C12 -3.190 -0.951 -1.011
C13 -4.007 0.340 -3.139
H14 -0.786 5.818 -2.270
H15 0.659 3.474 1.519
H16 -2.155 -2.324 3.798
H17 0.140 0.015 4.363
H18 2.052 -4.257 3.947
H19 0.747 -4.588 0.917
H20 3.369 -1.036 -0.656
H21 6.472 0.604 2.026
H22 5.481 -1.089 4.428
H23 -3.878 -2.847 -0.661
H24 -5.315 -0.524 -4.447

Bonds of each atom but hydrogen, with their lengths:
N1: C2 2.190
C2: N1 2.190, C3 2.709
C3: C2 2.709, C4 2.637, C13 2.639
C4: C3 2.637, C5 2.623, H14 2.042
C5: C4 2.623, C6 2.637, H15 2.042
C6: C5 2.637, C7 2.841, C12 2.637
C7: C6 2.841, C8 2.900, H16 2.062, H17 2.057
C8: C7 2.900, C9 2.862, H18 2.064, H19 2.058
C9: C8 2.862, N10 2.666, Br11 3.815, H20 2.050
N10: C9 2.666, H21 1.906, H22 1.910
Br11: C9 3.815
C12: C6 2.637, C13 2.620, H23 2.047
C13: C3 2.639, C12 2.620, H24 2.042

Triple bond: N1#C2
Aromatic bonds: C3:C4, C3:C13, C4:C5, C5:C6, C6:C12, C12:C13

C9 [C@@H]: H20, N10, Br11 clockwise seen from C8

SMILES: N#Cc1ccc(CC[C@@H](N)Br)cc1

atom x y z
C1 -3.336 -0.365 0.485
P2 -1.271 -3.046 1.195
C3 -0.170 -2.125 4.357
C4 1.543 -2.156 -0.600
C5 1.577 -0.389 -2.314
C6 1.527 1.464 -3.974
C7 2.206 4.047 -3.200
O8 2.167 5.844 -4.612
H9 -2.406 1.442 0.820
H10 -5.002 -0.503 1.685
H11 -3.950 -0.451 -1.477
H12 -1.718 -2.367 5.692
H13 1.370 -3.360 4.941
H14 0.474 -0.169 4.407
H15 3.229 -3.278 -0.281
H16 0.999 1.163 -5.926
H17 2.761 4.250 -1.200

Bonds of each atom but hydrogen, with their lengths:
C1: P2 3.458, H9 2.060, H10 2.058, H11 2.058
P2: C1 3.458, C3 3.473, C4 3.454
C3: P2 3.473, H12 2.058, H13 2.059, H14 2.060
C4: P2 3.454, C5 2.462, H15 2.050
C5: C4 2.462, C6 2.488
C6: C5 2.488, C7 2.781, H16 2.044
C7: C6 2.781, O8 2.286, H17 2.085
O8: C7 2.286

Double bonds: C4=C5, C5=C6, C7=O8

SMILES: CP(C)C=C=CC=O

atom x y z
C1 -4.116 -4.652 3.661
O2 -1.644 -5.403 4.329
C3 -0.027 -5.518 2.211
C4 0.544 -2.957 1.097
C5 0.405 -2.540 -1.496
C6 0.952 -0.183 -2.522
C7 1.618 1.767 -0.909
O8 2.292 4.135 -1.840
C9 0.517 5.456 -3.160
C10 1.599 7.927 -4.016
O11 -1.585 4.710 -3.547
C12 1.757 1.407 1.682
C13 1.226 -0.962 2.677
H14 -4.944 -5.975 2.303
H15 -5.233 -4.662 5.384
H16 -4.142 -2.757 2.843
H17 1.705 -6.401 2.889
H18 -0.842 -6.741 0.749
H19 -0.147 -4.069 -2.736
H20 0.829 0.148 -4.530
H21 2.238 9.005 -2.386
H22 3.234 7.584 -5.216
H23 0.171 8.973 -5.045
H24 2.280 2.972 2.885
H25 1.310 -1.270 4.694

Bonds of each atom but hydrogen, with their lengths:
C1: O2 2.669, H14 2.069, H15 2.053, H16 2.064
O2: C1 2.669, C3 2.667
C3: O2 2.667, C4 2.851, H17 2.059, H18 2.073
C4: C3 2.851, C5 2.630, C13 2.635
C5: C4 2.630, C6 2.628, H19 2.045
C6: C5 2.628, C7 2.617, H20 2.039
C7: C6 2.617, O8 2.632, C12 2.620
O8: C7 2.632, C9 2.576
C9: O8 2.576, C10 2.830, O11 2.264
C10: C9 2.830, H21 2.056, H22 2.057, H23 2.047
O11: C9 2.264
C12: C7 2.620, C13 2.624, H24 2.042
C13: C4 2.635, C12 2.624, H25 2.042

Double bond: C9=O11
Aromatic bonds: C4:C5, C4:C13, C5:C6, C6:C7, C7:C12, C12:C13

SMILES: COCc1ccc(OC(C)=O)cc1

atom x y z
C1 -3.639 -3.507 0.778
Si2 -0.493 -1.953 0.640
C3 1.764 -3.755 -1.355
C4 0.781 -1.673 3.911
N5 -0.787 1.187 -0.522
C6 0.073 3.396 0.914
C7 2.819 4.074 0.432
O8 3.372 4.497 -2.143
C9 -1.625 1.726 -2.880
O10 -1.699 3.798 -3.876
O11 -2.442 -0.367 -4.108
H12 -4.453 -3.738 -1.097
H13 -4.953 -2.403 1.920
H14 -3.465 -5.372 1.643
H15 2.074 -5.635 -0.565
H16 1.056 -3.973 -3.273
H17 3.586 -2.794 -1.449
H18 2.592 -0.696 3.985
H19 1.077 -3.577 4.648
H20 -0.527 -0.720 5.185
H21 -1.131 4.989 0.408
H22 -0.180 3.027 2.921
H23 3.266 5.748 1.564
H24 4.050 2.542 1.065
H25 1.831 4.972 -2.990
H26 -2.942 0.205 -5.760

Bonds of each atom but hydrogen, with their lengths:
C1: Si2 3.512, H12 2.057, H13 2.061, H14 2.063
Si2: C1 3.512, C3 3.510, C4 3.521, N5 3.361
C3: Si2 3.510, H15 2.063, H16 2.056, H17 2.062
C4: Si2 3.521, H18 2.059, H19 2.063, H20 2.060
N5: Si2 3.361, C6 2.772, C9 2.560
C6: N5 2.772, C7 2.869, H21 2.060, H22 2.056
C7: C6 2.869, O8 2.667, H23 2.070, H24 2.065
O8: C7 2.667, H25 1.821
C9: N5 2.560, O10 2.300, O11 2.560
O10: C9 2.300
O11: C9 2.560, H26 1.818

Double bond: C9=O10

SMILES: C[Si](C)(C)N(CCO)C(=O)O